## Conformers of C=C[C@@]1(F)Cc2nnc(OC(=O)c3coc(P(C)C)c3)nc2C1 (computed, isolated molecules, atoms numbered as in the SMILES, hydrogens last, machine-learned potential, ±0.1 kcal/mol)

conformer: shape | ΔE (kcal/mol)
1: C1-C2-C3-F4 0°; N8-C9-O10-C11 105°; C9-O10-C11-O12 -4°; O10-C11-C13-C14 -1°; O15-C16-P17-C18 -49° | 0.00
2: C1-C2-C3-F4 0°; N8-C9-O10-C11 -110°; C9-O10-C11-O12 5°; O10-C11-C13-C14 0°; O15-C16-P17-C18 50° | 0.38
3: C1-C2-C3-F4 -1°; N8-C9-O10-C11 104°; C9-O10-C11-O12 -4°; O10-C11-C13-C14 -1°; O15-C16-P17-C18 49° | 1.43
4: C1-C2-C3-F4 127°; N8-C9-O10-C11 -102°; C9-O10-C11-O12 0°; O10-C11-C13-C14 -1°; O15-C16-P17-C18 -52° | 1.56